## Calculated electron affinities of radicals (gas phase, 298.15 K, ±0.5 kcal/mol)

radical: anion; electron affinity (kcal/mol)
[CH2]C(=O)CC1OCOO1: [CH2-]C(=O)CC1OCOO1; 49.4
CC(=O)[CH]C1OCOO1: CC(=O)[CH-]C1OCOO1; 54.9
N#C[CH]C(=C=O)C=O: N#C[CH-]C(=C=O)C=O; 51.0
[O]CC=CCCO: [O-]CC=CCCO; 62.8
[O]CCC=CCO: [O-]CCC=CCO; 62.0
CC[C]1C(=O)NC1CO: CC[C-]1C(=O)NC1CO; 42.1
CCC1C(=O)[N]C1CO: CCC1C(=O)[N-]C1CO; 71.0
CCC1C(=O)NC1C[O]: CCC1C(=O)NC1C[O-]; 55.7